Isomers, calculated (isolated molecules, 298.15 K):

C16H22ClN3OS (±1.3 kJ/mol)

isomer	enthalpy above the lowest of these (kJ/mol)
O=C(Nc1ccc[nH]1)N[C@]12[C@H](CCC[C@H]1Cl)C[C@@H]1CCS[C@@H]12	0.0
O=C(Nc1ccc[nH]1)N[C@]12[C@H](CCC[C@H]1Cl)C[C@@H]1CCS[C@H]12	9.8
O=C(Nc1ccc[nH]1)N[C@]12[C@H](CCC[C@@H]1Cl)C[C@@H]1CCS[C@H]12	15.7
O=C(Nc1ccc[nH]1)N[C@]12[C@H](CCC[C@H]1Cl)C[C@H]1CCS[C@@H]12	48.0

C12H20N4OS2 (±1.2 kJ/mol)

isomer	enthalpy above the lowest of these (kJ/mol)
CSc1n[nH]c(C[C@]23CCC[C@H]2CC[C@H](NO)S3)n1	0.0
CSc1n[nH]c(C[C@]23CCC[C@H]2CC[C@@H](NO)S3)n1	7.9
CSc1n[nH]c(C[C@]23CCC[C@@H]2CC[C@H](NO)S3)n1	9.9
CSc1n[nH]c(C[C@]23CCC[C@@H]2CC[C@@H](NO)S3)n1	15.2

C4H9NO3Si (±0.8 kJ/mol)

isomer	enthalpy above the lowest of these (kJ/mol)
CC(=O)O/C(C[SiH3])=N\O	0.0
CC(=O)O/C(C[SiH3])=N/O	0.1

C4H6F3NO (±1.7 kJ/mol)

isomer	enthalpy above the lowest of these (kJ/mol)
NCC(=O)CC(F)(F)F	0.0
COC(=N)CC(F)(F)F	13.7